## Heats of reaction (calculated, gas phase, 298.15 K, from a machine-learned potential, ±0.7 kcal/mol)

reaction: type, ΔH (kcal/mol)
- OCc1cncc(F)c1 + chlorine (ClCl) -> OCc1cncc(F)c1Cl + hydrogen chloride (Cl): chlorination of the aromatic ring, -26.8
- OCc1cncc(F)c1 -> O=Cc1cncc(F)c1 + hydrogen ([H][H]): loss of hydrogen from the alcohol, 16.1
- OCc1cncc(F)c1 + nitric acid (O[N+](=O)[O-]) -> O=[N+]([O-])c1ncc(F)cc1CO + water (O): nitration of the aromatic ring with nitric acid, -28.0
- OCc1cncc(F)c1 + chlorine (ClCl) -> OCc1cc(F)cnc1Cl + hydrogen chloride (Cl): chlorination of the aromatic ring, -31.0
- ClC1CCCCC1Cc1ccccc1 -> C1=CC(Cc2ccccc2)CCC1 + hydrogen chloride (Cl): loss of hydrogen chloride, 17.3
- ClC1CCCCC1Cc1ccccc1 + chlorine (ClCl) -> Clc1ccc(CC2CCCCC2Cl)cc1 + hydrogen chloride (Cl): chlorination of the aromatic ring, -29.5
- ClC1CCCCC1Cc1ccccc1 + nitric acid (O[N+](=O)[O-]) -> O=[N+]([O-])c1ccc(CC2CCCCC2Cl)cc1 + water (O): nitration of the aromatic ring with nitric acid, -31.1
- ClC1CCCCC1Cc1ccccc1 + chlorine (ClCl) -> ClC1CCCC(Cc2ccccc2)C1Cl + hydrogen chloride (Cl): chlorination of a saturated carbon, -30.8